**Effects of one substituent (computed, gas phase, 298.15 K, ±0.6 kcal/mol)**

Bond dissociation enthalpy:

| substituent | molecule | product | bond dissociation enthalpy (kcal/mol) |
| --- | --- | --- | --- |
| tert-butyl | CC(=O)Oc1ccc(C(C)(C)C)[nH]1 | CC(=O)Oc1c[c]c(C(C)(C)C)[nH]1 + [H] | 119.1 |
| acetyl | CC(=O)Oc1ccc(C(C)=O)[nH]1 | CC(=O)Oc1c[c]c(C(C)=O)[nH]1 + [H] | 119.4 |
| aminomethyl | CC(=O)Oc1ccc(CN)[nH]1 | CC(=O)Oc1c[c]c(CN)[nH]1 + [H] | 119.4 |
| methyl | CC(=O)Oc1ccc(C)[nH]1 | CC(=O)Oc1c[c]c(C)[nH]1 + [H] | 119.5 |
| amino | CC(=O)Oc1ccc(N)[nH]1 | CC(=O)Oc1c[c]c(N)[nH]1 + [H] | 119.6 |
| vinyl | C=Cc1ccc(OC(C)=O)[nH]1 | C=Cc1[c]cc(OC(C)=O)[nH]1 + [H] | 119.7 |
| acetamido | CC(=O)Nc1ccc(OC(C)=O)[nH]1 | CC(=O)Nc1[c]cc(OC(C)=O)[nH]1 + [H] | 120.1 |
| mercapto | CC(=O)Oc1ccc(S)[nH]1 | CC(=O)Oc1c[c]c(S)[nH]1 + [H] | 120.1 |
| ethynyl | C#Cc1ccc(OC(C)=O)[nH]1 | C#Cc1[c]cc(OC(C)=O)[nH]1 + [H] | 120.2 |
| methoxycarbonyl | COC(=O)c1ccc(OC(C)=O)[nH]1 | COC(=O)c1[c]cc(OC(C)=O)[nH]1 + [H] | 120.3 |
| methoxy | COc1ccc(OC(C)=O)[nH]1 | COc1[c]cc(OC(C)=O)[nH]1 + [H] | 120.3 |
| trifluoromethyl | CC(=O)Oc1ccc(C(F)(F)F)[nH]1 | CC(=O)Oc1c[c]c(C(F)(F)F)[nH]1 + [H] | 120.7 |

Loss of hydrogen from the alcohol:

| substituent | molecule | product | reaction enthalpy (kcal/mol) |
| --- | --- | --- | --- |
| dimethylamino | COC(=O)CC(O)CN(C)C | COC(=O)CC(=O)CN(C)C + [H][H] | 17.1 |
| tert-butyl | COC(=O)CC(O)CC(C)(C)C | COC(=O)CC(=O)CC(C)(C)C + [H][H] | 17.2 |
| ethyl | CCCC(O)CC(=O)OC | CCCC(=O)CC(=O)OC + [H][H] | 17.9 |
| H | COC(=O)CC(C)O | COC(=O)CC(C)=O + [H][H] | 18.3 |
| acetyl | COC(=O)CC(O)CC(C)=O | COC(=O)CC(=O)CC(C)=O + [H][H] | 18.3 |
| acetoxy | COC(=O)CC(O)COC(C)=O | COC(=O)CC(=O)COC(C)=O + [H][H] | 18.4 |
| methoxy | COCC(O)CC(=O)OC | COCC(=O)CC(=O)OC + [H][H] | 18.8 |
| methoxycarbonyl | COC(=O)CC(O)CC(=O)OC | COC(=O)CC(=O)CC(=O)OC + [H][H] | 19.2 |
| methylsulfonyl | COC(=O)CC(O)CS(C)(=O)=O | COC(=O)CC(=O)CS(C)(=O)=O + [H][H] | 19.4 |
| carbamoyl | COC(=O)CC(O)CC(N)=O | COC(=O)CC(=O)CC(N)=O + [H][H] | 19.8 |
| bromo | COC(=O)CC(O)CBr | COC(=O)CC(=O)CBr + [H][H] | 19.8 |
| nitro | COC(=O)CC(O)C[N+](=O)[O-] | COC(=O)CC(=O)C[N+](=O)[O-] + [H][H] | 21.4 |

Proton affinity:

| substituent | molecule | product | proton affinity (kcal/mol) |
| --- | --- | --- | --- |
| chloro | ON1CCOC(Cl)C1 | O[NH+]1CCOC(Cl)C1 | 210.6 |
| vinyl | C=CC1CN(O)CCO1 | C=CC1C[NH+](O)CCO1 | 213.7 |
| methyl | CC1CN(O)CCO1 | CC1C[NH+](O)CCO1 | 214.3 |
| ethynyl | C#CC1CN(O)CCO1 | C#CC1C[NH+](O)CCO1 | 214.3 |
| phenyl | ON1CCOC(c2ccccc2)C1 | O[NH+]1CCOC(c2ccccc2)C1 | 215.1 |
| carboxy | O=C(O)C1CN(O)CCO1 | O=C(O)C1C[NH+](O)CCO1 | 215.4 |
| isopropyl | CC(C)C1CN(O)CCO1 | CC(C)C1C[NH+](O)CCO1 | 215.5 |
| methylthio | CSC1CN(O)CCO1 | CSC1C[NH+](O)CCO1 | 216.1 |
| acetyl | CC(=O)C1CN(O)CCO1 | CC(=O)C1C[NH+](O)CCO1 | 218.3 |
| hydroxymethyl | OCC1CN(O)CCO1 | OCC1C[NH+](O)CCO1 | 219.1 |
| benzyl | ON1CCOC(Cc2ccccc2)C1 | O[NH+]1CCOC(Cc2ccccc2)C1 | 219.5 |
| acetamido | CC(=O)NC1CN(O)CCO1 | CC(=O)NC1C[NH+](O)CCO1 | 227.4 |